Calculated electron affinities of radicals (isolated molecules, 298.15 K, from a machine-learned potential, ±2 kJ/mol):

radical	anion	electron affinity (kJ/mol)
[N-]=[N+]=Cc1ncccc1C([NH])=O	[N-]=[N+]=Cc1ncccc1C([NH-])=O	327
[N-]=[N+]=Cc1ncccc1[O]	[N-]=[N+]=Cc1ncccc1[O-]	237